Enthalpies of isomers, calculated (isolated molecules, 298.15 K)

C6H4N2O (±0.4 kcal/mol):

| isomer | ΔH relative to the lowest isomer listed (kcal/mol) |
| --- | --- |
| C=Cc1nc(C#N)co1 | 0.0 |
| C=Cc1coc(C#N)n1 | 5.2 |
| C=Cc1cc(C#N)on1 | 27.5 |
| C#Cc1ccc(O)nn1 | 31.9 |

C11H15NO2 (±0.6 kcal/mol):

| isomer | ΔH relative to the lowest isomer listed (kcal/mol) |
| --- | --- |
| CC(=O)Oc1cccnc1C(C)(C)C | 0.0 |
| CC(C)(CCc1ccccc1)[N+](=O)[O-] | 57.3 |

C13H22ClN5O2SSi (±0.3 kcal/mol):

| isomer | ΔH relative to the lowest isomer listed (kcal/mol) |
| --- | --- |
| C[Si](C)(c1ncncn1)[C@H](CN)C(=O)N[C@@H]1CCC[C@@H](Cl)OS1 | 0.0 |
| C[Si](C)(c1ncncn1)[C@H](CN)C(=O)N[C@H]1CCC[C@H](Cl)OS1 | 0.3 |
| C[Si](C)(c1ncncn1)[C@H](CN)C(=O)N[C@@H]1CCC[C@H](Cl)OS1 | 0.7 |
| C[Si](C)(c1ncncn1)[C@H](CN)C(=O)N[C@H]1CCC[C@@H](Cl)OS1 | 2.5 |

C10H19NO4S (±0.3 kcal/mol):

| isomer | ΔH relative to the lowest isomer listed (kcal/mol) |
| --- | --- |
| CO[C@H]1CC[C@@H](S(C)(=O)=O)C[C@H]1NC(C)=O | 0.0 |
| CO[C@H]1CC[C@H](S(C)(=O)=O)C[C@@H]1NC(C)=O | 1.1 |
| CO[C@H]1CC[C@H](S(C)(=O)=O)C[C@H]1NC(C)=O | 1.4 |
| CO[C@H]1CC[C@@H](S(C)(=O)=O)C[C@@H]1NC(C)=O | 1.7 |

C8H7F3O2 (±0.2 kcal/mol):

| isomer | ΔH relative to the lowest isomer listed (kcal/mol) |
| --- | --- |
| C=C/C=C(\C(=O)[C@H]1CO1)C(F)(F)F | 0.0 |
| C=C/C=C(/C(=O)[C@H]1CO1)C(F)(F)F | 0.7 |

C6H13ClO3 (±0.5 kcal/mol):

| isomer | ΔH relative to the lowest isomer listed (kcal/mol) |
| --- | --- |
| COC[C@H](O)[C@@H](O)CCCl | 0.0 |
| COCC[C@](O)(CCl)OC | 4.6 |